## Geometry, computed (gas phase, Å, at the energy minimum)

25
C10H12O3
H -1.75 0.11 0.05
C 2.32 2.12 -1.95
H 2.02 -1.27 -1.88
H 2.95 2.90 -2.35
C 1.81 -0.22 -1.69
H 3.47 0.51 -2.81
H -0.26 -1.31 2.31
H -0.46 1.72 -0.05
O -1.21 -3.10 0.82
O -0.04 -0.96 -0.46
C 1.21 2.44 -1.18
C 0.70 0.10 -0.91
O -2.75 0.56 2.34
C 0.40 1.44 -0.65
H -2.80 -1.88 1.08
H 0.25 0.28 1.78
C -1.64 0.25 2.71
C 2.61 0.78 -2.20
H -0.45 -3.17 0.24
C -0.61 -0.40 1.82
H -1.32 0.44 3.74
H -2.34 -2.12 -0.62
H 0.97 3.47 -0.97
C -1.95 -1.98 0.40
C -1.13 -0.71 0.43
SMILES: O=CC[C@H](CO)Oc1ccccc1

36
C17H14N4O
C -2.12 1.26 -1.57
H -3.44 -1.84 -1.36
H 1.33 -1.99 4.32
H -4.23 -0.45 -0.61
C -2.17 -0.62 -0.09
H -2.79 2.05 -1.23
N 1.67 -0.54 -2.79
C 3.24 -1.22 -1.26
H -2.21 -0.43 -2.89
H -2.26 -2.35 1.16
C -1.76 -1.42 0.94
C -1.49 0.60 -0.37
C -0.15 -1.83 2.78
C -2.89 0.11 -2.23
H 3.92 -2.00 -0.98
N 2.53 -1.45 -2.37
C 0.34 2.24 -0.04
N 1.48 0.59 -2.13
C 3.09 -0.06 -0.52
C 1.83 2.14 -0.34
C 0.07 0.15 1.41
C 0.94 -1.42 3.49
C 2.17 0.85 -1.01
C -0.63 -1.05 1.71
C 1.57 -0.22 3.11
H 3.64 0.12 0.39
H -1.38 1.73 -2.22
C -0.39 0.98 0.35
C -3.30 -0.80 -1.06
H 2.07 2.98 -0.99
H -0.67 -2.75 3.04
N 1.17 0.55 2.12
H 2.37 2.24 0.60
H 2.44 0.13 3.65
O -0.26 3.28 -0.18
H -3.74 0.45 -2.82
SMILES: O=C(Cc1ccnnn1)c1c2c(cc3cccnc13)CCC2

25
C7H14N2OS
N 1.71 1.70 0.11
H 2.44 1.02 0.25
O 0.81 -1.27 2.29
H -0.76 -0.61 -2.05
H 2.59 2.43 -1.63
C -1.49 -0.36 0.63
S 1.14 0.73 -2.41
H 0.58 1.00 1.71
H -1.10 1.06 -1.62
C -2.15 -1.66 0.18
C 0.81 -1.23 0.06
H -2.36 -1.67 -0.89
C -0.36 0.26 -1.53
C -0.14 -0.05 -0.04
H -0.29 2.00 0.54
N 1.28 -1.82 1.09
H -1.51 -2.52 0.41
H 0.89 2.88 -1.37
H 1.19 -1.66 -0.86
C 1.63 2.07 -1.27
H -1.35 -0.38 1.70
H 1.25 -1.82 2.94
H -2.16 0.48 0.41
C 0.45 1.20 0.65
H -3.09 -1.80 0.71
SMILES: CC[C@]1(/C=N\O)CNCSC1

26
C8H14O4
H -1.19 -2.72 -1.04
C 2.17 -0.39 -0.15
C -0.33 1.55 -1.02
O -0.12 -0.76 1.63
C -0.29 -0.47 0.29
H 0.68 -1.09 -1.52
H -0.46 3.52 -1.81
C 0.89 -1.10 -0.45
O -0.31 0.95 0.19
O -1.54 -0.86 -0.18
H 0.61 3.35 -0.40
C 2.92 0.19 -1.09
H 2.62 0.19 -2.13
H 0.94 -2.13 -0.11
C -1.74 -2.27 -0.22
H 3.84 0.69 -0.84
C -0.33 3.04 -0.84
H -0.88 -0.64 3.48
C -1.10 -0.22 2.50
H -2.10 -0.51 2.19
H -2.80 -2.42 -0.39
H -1.03 0.86 2.54
H -1.13 3.34 -0.17
O -0.33 0.98 -2.07
H -1.45 -2.74 0.72
H 2.48 -0.36 0.88
SMILES: C=CCC(OC)(OC)OC(C)=O